# Electron affinities of radicals (computed, gas phase, 298.15 K, machine-learned potential, ±0.018 eV)

| radical | anion | electron affinity (eV) |
| --- | --- | --- |
| C=CC=NC[O] | C=CC=NC[O-] | 2.349 |